**Reaction thermochemistry, calculated (isolated molecules, 298.15 K, machine-learned potential, ±0.6 kcal/mol)**

reaction: type | ΔH (kcal/mol)
N#CCC=CC(=O)CBr + O → NC(=O)CC=CC(=O)CBr: addition of water to the C≡N bond | -19.4
N#CCC=CC(=O)CBr + [H][H] → N#CCC=CC(O)CBr: hydrogenation of the C=O bond | -15.8
N#CCC=CC(=O)CBr + N → N#CCC=CC(=O)CN + Br: exchange of bromine for amino | 1.7
N#CCC=CC(=O)CBr + Cl → N#CCCC(Cl)C(=O)CBr: addition of hydrogen chloride to the C=C bond | -12.7
N#CCC=CC(=O)CBr + C → CC=CCC#N + O=CCBr: exchange of groups with methane | 9.2
N#CCC=CC(=O)CBr + O → N#CCC=CC(O)(O)CBr: hydration of the carbonyl group | -6.0
N#CCC=CC(=O)CBr + Br → N#CCCC(Br)C(=O)CBr: addition of hydrogen bromide to the C=C bond | -15.4
N#CCC=CC(=O)CBr + ClCl → N#CCC=CC(=O)C(Cl)Br + Cl: chlorination of a saturated carbon | -25.0
N#CCC=CC(=O)CC#N + O → N#CCCC(O)C(=O)CC#N: addition of water to the C=C bond | -12.7
N#CCC=CC(=O)CC#N + O → N#CCC=CC(O)(O)CC#N: hydration of the carbonyl group | -6.7
N#CCC=CC(=O)CC#N + [H][H] → N#CCC=CC(O)CC#N: hydrogenation of the C=O bond | -17.0
N#CCC=CC(=O)CC#N + C=CC=C → N#CCC(=O)C1CC=CCC1CC#N: Diels-Alder reaction with 1,3-butadiene | -41.9
N#CCC=CC(=O)CC#N + CN → CN=C(C=CCC#N)CC#N + O: imine formation with methylamine | -3.4
N#CCC=CC(=O)CC#N + C → C#N + CCC(=O)C=CCC#N: exchange of groups with methane | 5.0
N#CCC=CC(=O)CC#N + ClCl → N#CCC=CC(=O)C(Cl)C#N + Cl: chlorination of a saturated carbon | -21.3
N#CCC=CC(=O)CC#N + C#N → N#CCC=CC(O)(C#N)CC#N: addition of hydrogen cyanide to the carbonyl group | -8.4
N#CCC=CC(=O)CC1CC1 + ClCl → N#CCC=CC(=O)CC1(Cl)CC1 + Cl: chlorination of a saturated carbon | -29.1
N#CCC=CC(=O)CC1CC1 + CO → COC(O)(C=CCC#N)CC1CC1: addition of methanol to the carbonyl group | -6.5
N#CCC=CC(=O)CC1CC1 + O → N#CCC=CC(O)(O)CC1CC1: hydration of the carbonyl group | -4.1
N#CCC=CC(=O)CC1CC1 + [H][H] → CC(C)CC(=O)C=CCC#N: opening of the three-membered ring with hydrogen | -38.4
N#CCC=CC(=O)CC1CC1 + [H][H] → N#CCCCC(=O)CC1CC1: hydrogenation of the C=C bond | -30.5
N#CCC=CC(=O)CC1CC1 + NO → N#CCC=CC(CC1CC1)=NO + O: oxime formation | -11.6
N#CCC=CC(=O)CC1CC1 + Br → N#CCCC(Br)C(=O)CC1CC1: addition of hydrogen bromide to the C=C bond | -16.5
N#CCC=CC(=O)CC1CC1 + Br → N#CCC(Br)CC(=O)CC1CC1: addition of hydrogen bromide to the C=C bond | -16.3
N#CCC=CC(=O)CCO + Cl → N#CCC(Cl)CC(=O)CCO: addition of hydrogen chloride to the C=C bond | -14.4
N#CCC=CC(=O)CCO + [H][H] → N#CCC=CC(O)CCO: hydrogenation of the C=O bond | -13.3
N#CCC=CC(=O)CCO + CO → COC(O)(C=CCC#N)CCO: addition of methanol to the carbonyl group | -5.0
N#CCC=CC(=O)CCO + [H][H] → N#CCCCC(=O)CCO: hydrogenation of the C=C bond | -29.8
N#CCC=CC(=O)CCO + Cl → N#CCCC(Cl)C(=O)CCO: addition of hydrogen chloride to the C=C bond | -11.9
N#CCC=CC(=O)CCO → C=CC(=O)C=CCC#N + O: loss of water | 10.5
N#CCC=CC(=O)CCO + CN → CN=C(C=CCC#N)CCO + O: imine formation with methylamine | 2.3
N#CCC=CC(=O)CCO + O → N#CCC=CC(O)(O)CCO: hydration of the carbonyl group | -2.9
N#CCC=CC(=O)CF + Br → N#CCCC(Br)C(=O)CF: addition of hydrogen bromide to the C=C bond | -15.0
N#CCC=CC(=O)CF + CN → CN=C(C=CCC#N)CF + O: imine formation with methylamine | 0.3
N#CCC=CC(=O)CF + Cl → N#CCCC(Cl)C(=O)CF: addition of hydrogen chloride to the C=C bond | -12.3
N#CCC=CC(=O)CF + BrBr → N#CCC(Br)C(Br)C(=O)CF: addition of bromine to the C=C bond | -24.1
N#CCC=CC(=O)CF + CO → COC(O)(C=CCC#N)CF: addition of methanol to the carbonyl group | -8.8
N#CCC=CC(=O)CF + ClCl → N#CC(Cl)C=CC(=O)CF + Cl: chlorination of a saturated carbon | -21.2
N#CCC=CC(=O)CF + O → NC(=O)CC=CC(=O)CF: addition of water to the C≡N bond | -19.6
N#CCC=CC(=O)CF + C → CC(=O)C=CCC#N + CF: exchange of groups with methane | 1.4
N#CCC=CC(=O)CN + Br → N#CCC(Br)CC(=O)CN: addition of hydrogen bromide to the C=C bond | -16.0
N#CCC=CC(=O)CN + BrBr → N#CCC(Br)C(Br)C(=O)CN: addition of bromine to the C=C bond | -23.5
N#CCC=CC(=O)CN + CO → COC(O)(C=CCC#N)CN: addition of methanol to the carbonyl group | -11.4
N#CCC=CC(=O)CN + CN → CN=C(C=CCC#N)CN + O: imine formation with methylamine | -0.2
N#CCC=CC(=O)CN + ClCl → N#CCC=CC(=O)C(N)Cl + Cl: chlorination of a saturated carbon | -32.6
N#CCC=CC(=O)CN + C → C#N + CCC=CC(=O)CN: exchange of groups with methane | 8.2
N#CCC=CC(=O)CN + [H][H] → N#CCCCC(=O)CN: hydrogenation of the C=C bond | -29.9
N#CCC=CC(=O)CN + NO → N#CCC=CC(CN)=NO + O: oxime formation | -10.2